Calculated positions (Å), relaxed molecules. Atoms in the order of the SMILES, hydrogens last

C#CCC(=N)F

Positions:
C1 -0.470 -0.275 2.132
C2 -0.298 -0.502 0.963
C3 -0.083 -0.728 -0.460
C4 0.347 0.519 -1.187
N5 0.550 1.683 -0.788
F6 0.519 0.243 -2.487
H7 -0.627 -0.089 3.166
H8 -0.995 -1.097 -0.933
H9 0.680 -1.491 -0.618
H10 0.378 1.734 0.212

Bonds of each atom but hydrogen, with their lengths:
C1: C2 1.203, H7 1.062
C2: C1 1.203, C3 1.457
C3: C2 1.457, C4 1.506, H8 1.092, H9 1.091
C4: C3 1.506, N5 1.247, F6 1.340
N5: C4 1.247, H10 1.016
F6: C4 1.340

Double bond: C4=N5
Triple bond: C1#C2

Angles: C1–C2–C3 178°, C2–C3–C4 113°, C3–C4–N5 132°, C3–C4–F6 110°, N5–C4–F6 119°

C=C(/C=C/S)c1cccs1

Positions:
C1 -1.477 1.699 -0.497
C2 -0.386 0.917 -0.393
C3 0.779 1.168 -1.238
C4 1.835 0.350 -1.361
S5 3.229 0.600 -2.380
C6 -0.398 -0.207 0.559
C7 -1.380 -1.153 0.701
C8 -1.132 -2.063 1.762
C9 0.036 -1.792 2.414
S10 0.838 -0.439 1.740
H11 -1.514 2.503 -1.220
H12 -2.336 1.544 0.139
H13 0.744 2.082 -1.820
H14 1.894 -0.576 -0.805
H15 2.823 1.752 -2.927
H16 -2.241 -1.189 0.051
H17 -1.786 -2.880 2.025
H18 0.470 -2.316 3.250

Bonds of each atom but hydrogen, with their lengths:
C1: C2 1.346, H11 1.082, H12 1.080
C2: C1 1.346, C3 1.461, C6 1.473
C3: C2 1.461, C4 1.341, H13 1.084
C4: C3 1.341, S5 1.745, H14 1.082
S5: C4 1.745, H15 1.338
C6: C2 1.473, C7 1.371, S10 1.725
C7: C6 1.371, C8 1.420, H16 1.079
C8: C7 1.420, C9 1.365, H17 1.079
C9: C8 1.365, S10 1.711, H18 1.078
S10: C6 1.725, C9 1.711

Double bonds: C1=C2, C3=C4
Aromatic bonds: C6:C7, C6:S10, C7:C8, C8:C9, C9:S10

Angles: C1–C2–C3 120°, C1–C2–C6 119°, C3–C2–C6 121°, C2–C3–C4 125°, C3–C4–S5 127°, C2–C6–C7 127°, C2–C6–S10 123°, C7–C6–S10 110°, C6–C7–C8 113°, C7–C8–C9 112°, C8–C9–S10 112°, C6–S10–C9 92°